Conformers, computed (gas phase, atoms numbered as in the SMILES, hydrogens last, from a machine-learned potential, ±0.1 kcal/mol)

CC(C)[C@@H](c1ccccc1)c1ccc(Cl)cc1:

{"conformer": "1", "shape": "C1-C2-C4-C5 177°; C2-C4-C5-C6 63°; C2-C4-C11-C12 144°", "relative_energy_kcal_per_mol": 0.00}
{"conformer": "2", "shape": "C1-C2-C4-C5 66°; C2-C4-C5-C6 86°; C2-C4-C11-C12 -176°", "relative_energy_kcal_per_mol": 1.28}
{"conformer": "3", "shape": "C1-C2-C4-C5 -71°; C2-C4-C5-C6 -6°; C2-C4-C11-C12 94°", "relative_energy_kcal_per_mol": 1.33}

C[C@@H](CC(=O)O)c1ccccc1:

{"conformer": "1", "shape": "C1-C2-C3-C4 -170°; C2-C3-C4-O5 32°; C3-C4-O6-H19 -178°; C1-C2-C7-C8 128°", "relative_energy_kcal_per_mol": 0.00}
{"conformer": "2", "shape": "C1-C2-C3-C4 -69°; C2-C3-C4-O5 -17°; C3-C4-O6-H19 177°; C1-C2-C7-C8 117°", "relative_energy_kcal_per_mol": 0.11}
{"conformer": "3", "shape": "C1-C2-C3-C4 -58°; C2-C3-C4-O5 117°; C3-C4-O6-H19 179°; C1-C2-C7-C8 119°", "relative_energy_kcal_per_mol": 0.61}
{"conformer": "4", "shape": "C1-C2-C3-C4 69°; C2-C3-C4-O5 -42°; C3-C4-O6-H19 178°; C1-C2-C7-C8 144°", "relative_energy_kcal_per_mol": 1.59}
{"conformer": "5", "shape": "C1-C2-C3-C4 76°; C2-C3-C4-O5 112°; C3-C4-O6-H19 180°; C1-C2-C7-C8 142°", "relative_energy_kcal_per_mol": 2.49}